**Bonds broken and formed (calculated, isolated molecules, 298.15 K, bond dissociation enthalpies in kcal/mol, machine-learned potential, ±0.5 kcal/mol)**

C#CCOCS(C)(=O)=O + N → C#CCN + CS(=O)(=O)CO; broken C-O in C#CCOCS(C)(=O)=O 74.9, N-H in N 107.2; formed C-N in C#CCN 73.8, O-H in CS(=O)(=O)CO 109.6; ΔH 182.1 - 183.4 = -1.3 kcal/mol

C#CCOC[N+](=O)[O-] + BrBr → C#CBr + O=[N+]([O-])COCBr; broken C-C in C#CCOC[N+](=O)[O-] 122.0, Br-Br in BrBr 46.0; formed C-Br in C#CBr 95.3, C-Br in O=[N+]([O-])COCBr 69.8; ΔH 168.0 - 165.1 = 2.9 kcal/mol

C1CC1COCC1CC1 + O → 2 OCC1CC1; broken C-O in C1CC1COCC1CC1 82.4, O-H in O 118.6; formed C-O in OCC1CC1 91.9, O-H in OCC1CC1 105.0; ΔH 201.0 - 196.9 = 4.1 kcal/mol

C=C(C)COCP(C)C + C → C=C(C)COC + CP(C)C; broken O-C in C=C(C)COCP(C)C 79.7, C-H in C 104.7; formed O-C in C=C(C)COC 83.8, C-H in CP(C)C 97.4; ΔH 184.4 - 181.2 = 3.2 kcal/mol

C=CCCOCSC + CCl → C=CCCOC + CSCCl; broken O-C in C=CCCOCSC 79.6, C-Cl in CCl 83.6; formed O-C in C=CCCOC 83.7, C-Cl in CSCCl 76.0; ΔH 163.2 - 159.7 = 3.5 kcal/mol

C=CCOCC + O → C=CO + CCOC; broken C-C in C=CCOCC 96.6, O-H in O 118.6; formed C-O in C=CO 109.7, C-H in CCOC 96.1; ΔH 215.2 - 205.8 = 9.4 kcal/mol